## Bond strengths of COC(=O)C=CCN(C)C (computed, gas phase, 298.15 K, from a machine-learned potential, ±2 kJ/mol)

bond: radicals formed | bond dissociation enthalpy (kJ/mol)
- C-H: COC(=O)[C]=CCN(C)C + hydrogen atom ([H]) | 471.6
- C-H: COC(=O)C=[C]CN(C)C + hydrogen atom ([H]) | 460.8
- C-C: CO[C]=O + [CH]=CCN(C)C | 444.6
- C-O: methoxy radical (C[O]) + CN(C)CC=C[C]=O | 416.8
- C-H: [CH2]OC(=O)C=CCN(C)C + hydrogen atom ([H]) | 413.7
- C-C: [CH]=CC(=O)OC + [CH2]N(C)C | 396.4
- C-H: [CH2]N(C)CC=CC(=O)OC + hydrogen atom ([H]) | 388.6
- C-O: methyl radical ([CH3]) + CN(C)CC=CC([O])=O | 365.8
- C-N: C[N]CC=CC(=O)OC + methyl radical ([CH3]) | 332.4
- C-H: COC(=O)C=C[CH]N(C)C + hydrogen atom ([H]) | 308.2
- C-N: [CH2]C=CC(=O)OC + C[N]C | 263.6